**Electron affinities of radicals (computed, gas phase, 298.15 K, ±2 kJ/mol)**

radical: anion; electron affinity (kJ/mol)
C=Cc1cccc(B([O])O)c1: C=Cc1cccc(B([O-])O)c1; 326.6